**Conformers, calculated (isolated molecules, atoms numbered as in the SMILES, hydrogens last, machine-learned potential, ±0.004 eV)**

C=C/C=C(\O)CCC#N

conformer,shape,energy above the lowest (eV)
1,C1-C2-C3-C4 180°; C3-C4-O5-H14 0°; C3-C4-C6-C7 119°; C4-C6-C7-C8 180°,0.000
2,C1-C2-C3-C4 178°; C3-C4-O5-H14 -3°; C3-C4-C6-C7 115°; C4-C6-C7-C8 -67°,0.001
3,C1-C2-C3-C4 41°; C3-C4-O5-H14 6°; C3-C4-C6-C7 -113°; C4-C6-C7-C8 65°,0.022
4,C1-C2-C3-C4 43°; C3-C4-O5-H14 3°; C3-C4-C6-C7 121°; C4-C6-C7-C8 -64°,0.031
5,C1-C2-C3-C4 -180°; C3-C4-O5-H14 -169°; C3-C4-C6-C7 112°; C4-C6-C7-C8 68°,0.034

C[Si](C)(C)c1ccccc1CN1CCCCCC1

conformer,shape,energy above the lowest (eV)
1,C1-Si2-C5-C6 -27°; C9-C10-C11-N12 -119°; C10-C11-N12-C13 -173°,0.000
2,C1-Si2-C5-C6 -29°; C9-C10-C11-N12 -113°; C10-C11-N12-C13 63°,0.022
3,C1-Si2-C5-C6 145°; C9-C10-C11-N12 116°; C10-C11-N12-C13 -62°,0.031
4,C1-Si2-C5-C6 122°; C9-C10-C11-N12 39°; C10-C11-N12-C13 69°,0.056
5,C1-Si2-C5-C6 119°; C9-C10-C11-N12 46°; C10-C11-N12-C13 67°,0.057

C=CC/C=C/C=C\C=C/CO

conformer,shape,energy above the lowest (eV)
1,C1-C2-C3-C4 116°; C2-C3-C4-C5 117°; C4-C5-C6-C7 180°; C6-C7-C8-C9 -180°; C8-C9-C10-O11 121°,0.000
2,C1-C2-C3-C4 117°; C2-C3-C4-C5 -10°; C4-C5-C6-C7 -180°; C6-C7-C8-C9 179°; C8-C9-C10-O11 119°,0.004
3,C1-C2-C3-C4 -10°; C2-C3-C4-C5 116°; C4-C5-C6-C7 180°; C6-C7-C8-C9 179°; C8-C9-C10-O11 -119°,0.007
4,C1-C2-C3-C4 119°; C2-C3-C4-C5 -119°; C4-C5-C6-C7 -179°; C6-C7-C8-C9 180°; C8-C9-C10-O11 -119°,0.021
5,C1-C2-C3-C4 -117°; C2-C3-C4-C5 11°; C4-C5-C6-C7 179°; C6-C7-C8-C9 180°; C8-C9-C10-O11 136°,0.053

N[C@H]1C=C[C@@H](c2ccccc2)C=C1

conformer,shape,energy above the lowest (eV)
1,H14-N1-C2-C3 60°; C4-C5-C6-C7 66°,0.000
2,H14-N1-C2-C3 177°; C4-C5-C6-C7 62°,0.072